## Calculated bond dissociation enthalpies of C#CCCN=C(C)OC (isolated molecules, 298.15 K, ±0.02 eV)

{"bond": "C-C", "radicals_formed": "[C]#C + [CH2]CN=C(C)OC", "bond_dissociation_enthalpy_ev": 5.482}
{"bond": "C-C", "radicals_formed": "C#C[CH2] + [CH2]N=C(C)OC", "bond_dissociation_enthalpy_ev": 2.971}
{"bond": "C-N", "radicals_formed": "C#CC[CH2] + COC(C)=[N]", "bond_dissociation_enthalpy_ev": 3.537}
{"bond": "C-C", "radicals_formed": "C#CCCN=[C]OC + methyl radical ([CH3])", "bond_dissociation_enthalpy_ev": 4.143}
{"bond": "C-O", "radicals_formed": "C#CCCN=[C]C + methoxy radical (C[O])", "bond_dissociation_enthalpy_ev": 4.187}
{"bond": "C-O", "radicals_formed": "C#CCCN=C(C)[O] + methyl radical ([CH3])", "bond_dissociation_enthalpy_ev": 3.147}
{"bond": "C-H", "radicals_formed": "[C]#CCCN=C(C)OC + hydrogen atom ([H])", "bond_dissociation_enthalpy_ev": 5.771}
{"bond": "C-H", "radicals_formed": "C#C[CH]CN=C(C)OC + hydrogen atom ([H])", "bond_dissociation_enthalpy_ev": 3.914}
{"bond": "C-H", "radicals_formed": "C#CC[CH]N=C(C)OC + hydrogen atom ([H])", "bond_dissociation_enthalpy_ev": 3.849}
{"bond": "C-H", "radicals_formed": "C#CCCN=C([CH2])OC + hydrogen atom ([H])", "bond_dissociation_enthalpy_ev": 4.149}
{"bond": "C-H", "radicals_formed": "C#CCCN=C(C)O[CH2] + hydrogen atom ([H])", "bond_dissociation_enthalpy_ev": 4.296}